A distorted molecule, calculated positions (Å) and forces (kcal/mol/Å, ±0.2). Atoms in the order of the SMILES, hydrogens last

O=[N+]([O-])c1ccc([C@@H]2CC[C@H]2C2CC2)cc1

Energy above the relaxed shape: 44.1 kcal/mol

{"atoms": ["O", "N", "O", "C", "C", "C", "C", "C", "C", "C", "C", "C", "C", "C", "C", "C", "H", "H", "H", "H", "H", "H", "H", "H", "H", "H", "H", "H", "H", "H", "H"],
 "positions": [[3.819, 3.233, 2.181], [2.652, 3.49, 2.055], [2.096, 4.703, 2.178], [1.696, 2.468, 1.777], [2.22, 1.167, 1.477], [1.245, 0.081, 1.197], [-0.062, 0.401, 0.973], [-1.035, -0.57, 0.584], [-1.049, -1.972, 1.298], [-1.291, -2.687, -0.009], [-0.671, -1.499, -0.789], [-1.24, -0.993, -2.104], [-0.636, -1.546, -3.356], [-0.433, -0.104, -2.896], [-0.505, 1.759, 1.05], [0.308, 2.729, 1.429], [3.248, 1.016, 1.785], [1.687, -0.83, 1.076], [-2.007, -0.271, 0.434], [-0.041, -2.258, 1.766], [-1.805, -1.997, 2.034], [-0.902, -3.657, -0.216], [-2.346, -2.775, -0.226], [0.369, -1.605, -0.807], [-2.342, -0.822, -2.037], [0.195, -2.164, -3.289], [-1.325, -1.69, -4.169], [-0.946, 0.637, -3.501], [0.577, 0.192, -2.62], [-1.508, 2.03, 0.853], [0.078, 3.847, 1.519]],
 "forces": [[9.3, 4.5, 1.7], [-67.8, 97.4, 13.0], [52.9, -82.0, -6.4], [-17.6, -72.0, -56.6], [-63.3, 6.4, 38.4], [53.6, 108.7, 13.2], [-14.0, 40.4, 0.0], [53.7, -103.8, -39.1], [40.9, 8.9, 9.5], [-9.5, 13.1, -23.1], [-57.8, 31.0, 27.8], [-24.4, -33.8, 58.3], [-35.1, 37.3, -4.7], [17.8, 23.9, -41.5], [-2.2, -42.5, -1.4], [82.0, 99.9, 40.4], [-0.7, -9.7, -12.7], [12.7, -58.5, -6.3], [-49.0, 26.5, -1.7], [-32.5, 14.1, -15.6], [-16.6, -11.1, 21.7], [15.2, -16.2, 3.8], [-10.7, 5.5, -0.7], [39.2, -1.1, -5.1], [24.1, -4.6, -8.4], [25.9, -26.7, 3.7], [4.1, -3.3, -5.5], [2.7, -0.3, 4.1], [-7.3, -3.5, 6.0], [-20.6, -4.0, -7.9], [-5.0, -44.4, -4.9]]}